**Heats of reaction, computed (gas phase, 298.15 K, from a machine-learned potential, ±0.7 kcal/mol)**

reaction	type	ΔH (kcal/mol)	ΔG (kcal/mol)
ethane, CC + CC1CCC(=O)C(NC=O)C1 = CC(=O)NC1CC(C)CCC1=O + methane, C	reverse of the exchange of groups with methane	-9.0	-8.8
CC(=O)NC1CC(C)CCC1O = CC(=O)NC1CC(C)CCC1=O + hydrogen, [H][H]	reverse of the hydrogenation of the C=O bond	15.1	5.9
ClC1CC=CC1c1cccs1 = C1=CC(c2cccs2)C=C1 + hydrogen chloride, Cl	reverse of the addition of hydrogen chloride to the C=C bond	12.3	1.5
O=[N+]([O-])c1ccsc1C1C=CC=C1 + water, O = C1=CC(c2cccs2)C=C1 + nitric acid, O[N+](=O)[O-]	reverse of the nitration of the aromatic ring with nitric acid	29.6	27.8